## Calculated conformers (gas phase, atoms numbered as in the SMILES, hydrogens last, ±0.1 kcal/mol)

### C=C(CO/C=C\F)c1ccc(F)cc1

| conformer | shape | energy above the lowest (kcal/mol) |
| --- | --- | --- |
| 1 | C1-C2-C3-O4 -111°; C2-C3-O4-C5 65°; C3-O4-C5-C6 -157°; C1-C2-C8-C9 -33° | 0.00 |
| 2 | C1-C2-C3-O4 132°; C2-C3-O4-C5 -63°; C3-O4-C5-C6 -175°; C1-C2-C8-C9 -26° | 0.22 |
| 3 | C1-C2-C3-O4 132°; C2-C3-O4-C5 -63°; C3-O4-C5-C6 167°; C1-C2-C8-C9 154° | 0.22 |
| 4 | C1-C2-C3-O4 11°; C2-C3-O4-C5 79°; C3-O4-C5-C6 -1°; C1-C2-C8-C9 -134° | 0.46 |
| 5 | C1-C2-C3-O4 126°; C2-C3-O4-C5 174°; C3-O4-C5-C6 6°; C1-C2-C8-C9 151° | 0.63 |

### C=C(CO/C=C/F)c1cccs1

| conformer | shape | energy above the lowest (kcal/mol) |
| --- | --- | --- |
| 1 | C1-C2-C3-O4 116°; C2-C3-O4-C5 178°; C3-O4-C5-C6 1°; C1-C2-C8-C9 -179° | 0.00 |
| 2 | C1-C2-C3-O4 -136°; C2-C3-O4-C5 70°; C3-O4-C5-C6 0°; C1-C2-C8-C9 -167° | 0.39 |
| 3 | C1-C2-C3-O4 3°; C2-C3-O4-C5 -180°; C3-O4-C5-C6 0°; C1-C2-C8-C9 30° | 0.74 |
| 4 | C1-C2-C3-O4 10°; C2-C3-O4-C5 81°; C3-O4-C5-C6 -9°; C1-C2-C8-C9 30° | 1.16 |

### C=C(CO/C=C\N(C)C)C(=O)O

| conformer | shape | energy above the lowest (kcal/mol) |
| --- | --- | --- |
| 1 | C1-C2-C3-O4 4°; C2-C3-O4-C5 80°; C3-O4-C5-C6 -169°; C5-C6-N7-C8 159°; C1-C2-C10-O11 179° | 0.00 |
| 2 | C1-C2-C3-O4 0°; C2-C3-O4-C5 178°; C3-O4-C5-C6 151°; C5-C6-N7-C8 -16°; C1-C2-C10-O11 -179° | 0.03 |
| 3 | C1-C2-C3-O4 26°; C2-C3-O4-C5 70°; C3-O4-C5-C6 -1°; C5-C6-N7-C8 106°; C1-C2-C10-O11 171° | 0.53 |
| 4 | C1-C2-C3-O4 -2°; C2-C3-O4-C5 175°; C3-O4-C5-C6 145°; C5-C6-N7-C8 -153°; C1-C2-C10-O11 2° | 0.70 |
| 5 | C1-C2-C3-O4 -109°; C2-C3-O4-C5 -176°; C3-O4-C5-C6 140°; C5-C6-N7-C8 -18°; C1-C2-C10-O11 -167° | 1.02 |

### C=C(CO/C=C\N(C)C)C1CC1

| conformer | shape | energy above the lowest (kcal/mol) |
| --- | --- | --- |
| 1 | C1-C2-C3-O4 127°; C2-C3-O4-C5 -69°; C3-O4-C5-C6 164°; C5-C6-N7-C8 -166°; C1-C2-C10-C11 94° | 0.00 |
| 2 | C1-C2-C3-O4 6°; C2-C3-O4-C5 78°; C3-O4-C5-C6 -168°; C5-C6-N7-C8 155°; C1-C2-C10-C11 93° | 0.48 |
| 3 | C1-C2-C3-O4 -128°; C2-C3-O4-C5 179°; C3-O4-C5-C6 137°; C5-C6-N7-C8 142°; C1-C2-C10-C11 -26° | 0.95 |
| 4 | C1-C2-C3-O4 -124°; C2-C3-O4-C5 -168°; C3-O4-C5-C6 -157°; C5-C6-N7-C8 -28°; C1-C2-C10-C11 -93° | 0.95 |